Vibrations, computed (gas phase, harmonic)

O=C(c1cccc2[nH]cnc12)N(CCO)c1ccnnc1, C14H13N5O2:

Vibrational wavenumbers, cm⁻¹: 34, 39, 58, 72, 97, 109, 139, 153, 182, 216, 242, 256, 280, 310, 340, 381, 395, 416, 432, 455, 476, 528, 558, 563, 590, 608, 651, 657, 669, 698, 718, 748, 760, 768, 815, 827, 851, 862, 884, 885, 916, 930, 943, 956, 983, 984, 995, 1021, 1063, 1070, 1088, 1098, 1122, 1124, 1141, 1177, 1202, 1209, 1242, 1255, 1282, 1284, 1321, 1326, 1342, 1379, 1385, 1406, 1418, 1420, 1423, 1466, 1471, 1484, 1495, 1512, 1538, 1544, 1594, 1621, 1639, 1666, 1739, 3023, 3064, 3088, 3146, 3188, 3193, 3202, 3204, 3214, 3238, 3256, 3618, 3678
Zero-point energy: 166.0 kcal/mol
Entropy at 298.15 K (vibrations below 60 cm^-1 counted as 60): 548.1 J/(mol K)
Rotational constants (GHz): 0.406, 0.320, 0.268

O=C(c1cccc2c1CCNC2)C1CCCC1, C15H19NO:

Vibrational wavenumbers, cm⁻¹: 15, 36, 41, 83, 113, 133, 162, 216, 246, 279, 285, 325, 340, 372, 422, 461, 474, 500, 524, 539, 614, 629, 648, 681, 717, 753, 783, 798, 813, 840, 849, 883, 889, 916, 926, 929, 941, 958, 967, 982, 993, 1027, 1036, 1052, 1086, 1101, 1118, 1128, 1148, 1174, 1191, 1200, 1202, 1209, 1228, 1245, 1268, 1270, 1273, 1298, 1314, 1322, 1330, 1347, 1348, 1356, 1361, 1373, 1378, 1401, 1463, 1482, 1486, 1489, 1495, 1496, 1498, 1501, 1502, 1517, 1628, 1638, 1738, 3016, 3032, 3037, 3038, 3043, 3044, 3052, 3075, 3081, 3083, 3096, 3100, 3104, 3111, 3130, 3164, 3192, 3208, 3502
Zero-point energy: 197.1 kcal/mol
Entropy at 298.15 K (vibrations below 60 cm^-1 counted as 60): 506.3 J/(mol K)
Rotational constants (GHz): 0.884, 0.299, 0.257

O=C(c1cccc2ccccc12)n1cncn1, C13H9N3O:

Vibrational wavenumbers, cm⁻¹: 34, 60, 74, 144, 162, 178, 189, 249, 294, 366, 400, 431, 472, 508, 522, 528, 604, 630, 645, 682, 685, 739, 758, 787, 800, 807, 822, 882, 899, 918, 920, 938, 960, 978, 995, 1003, 1010, 1043, 1084, 1104, 1150, 1164, 1184, 1189, 1223, 1237, 1266, 1278, 1299, 1313, 1375, 1402, 1408, 1423, 1437, 1476, 1499, 1553, 1559, 1626, 1638, 1671, 1768, 3178, 3180, 3191, 3204, 3206, 3222, 3231, 3273, 3290
Zero-point energy: 123.5 kcal/mol
Entropy at 298.15 K (vibrations below 60 cm^-1 counted as 60): 465.6 J/(mol K)
Rotational constants (GHz): 1.097, 0.310, 0.260

O=C(c1cccc2nocc12)[C@@H]1C[C@@H]2COC[C@@H]2C1, C15H15NO3:

Vibrational wavenumbers, cm⁻¹: 25, 35, 61, 99, 115, 128, 175, 206, 213, 258, 269, 324, 375, 393, 403, 455, 496, 525, 559, 568, 614, 617, 630, 707, 708, 734, 746, 758, 810, 815, 850, 868, 887, 909, 920, 923, 927, 941, 943, 968, 981, 994, 1016, 1025, 1042, 1056, 1058, 1103, 1135, 1143, 1146, 1161, 1185, 1190, 1215, 1237, 1248, 1271, 1273, 1288, 1296, 1302, 1315, 1334, 1356, 1358, 1374, 1383, 1388, 1401, 1426, 1446, 1490, 1490, 1507, 1510, 1522, 1556, 1605, 1675, 1723, 2995, 2997, 3033, 3044, 3060, 3070, 3084, 3106, 3111, 3115, 3118, 3192, 3207, 3220, 3305
Zero-point energy: 174.2 kcal/mol
Entropy at 298.15 K (vibrations below 60 cm^-1 counted as 60): 510.8 J/(mol K)
Rotational constants (GHz): 1.040, 0.180, 0.165

O=C(c1cccc2occc12)[C@H]1SC[C@H]2CSCC[C@H]2S1, C16H16O2S3:

Vibrational wavenumbers, cm⁻¹: 14, 38, 41, 85, 95, 127, 138, 146, 198, 214, 221, 232, 257, 276, 286, 297, 313, 359, 392, 399, 441, 464, 481, 524, 535, 582, 598, 610, 621, 658, 675, 702, 724, 731, 751, 768, 788, 795, 814, 831, 834, 850, 858, 898, 913, 914, 918, 928, 968, 980, 982, 1030, 1050, 1065, 1075, 1077, 1107, 1121, 1149, 1159, 1170, 1177, 1188, 1190, 1219, 1227, 1253, 1269, 1273, 1289, 1292, 1310, 1318, 1342, 1361, 1365, 1372, 1380, 1395, 1463, 1469, 1482, 1492, 1498, 1523, 1568, 1626, 1655, 1734, 3027, 3033, 3047, 3050, 3069, 3076, 3079, 3095, 3103, 3113, 3126, 3194, 3207, 3220, 3278, 3303
Zero-point energy: 181.6 kcal/mol
Entropy at 298.15 K (vibrations below 60 cm^-1 counted as 60): 573.2 J/(mol K)
Rotational constants (GHz): 0.568, 0.119, 0.114

O=C(c1cccc2occc12)[C@H]1SC[C@H]2CSCC[C@@H]2S1, C16H16O2S3:

Vibrational wavenumbers, cm⁻¹: 18, 28, 40, 80, 115, 126, 138, 169, 188, 220, 224, 244, 259, 266, 289, 316, 322, 331, 382, 399, 439, 454, 462, 483, 523, 581, 598, 613, 620, 679, 694, 726, 728, 749, 756, 767, 785, 806, 815, 827, 837, 848, 853, 897, 912, 914, 916, 934, 951, 979, 1010, 1042, 1050, 1067, 1072, 1076, 1106, 1114, 1155, 1159, 1170, 1176, 1181, 1197, 1218, 1237, 1262, 1269, 1274, 1291, 1299, 1309, 1324, 1339, 1350, 1365, 1380, 1392, 1402, 1457, 1461, 1469, 1474, 1486, 1522, 1570, 1625, 1656, 1716, 3025, 3028, 3037, 3041, 3047, 3064, 3084, 3092, 3098, 3107, 3111, 3196, 3209, 3220, 3277, 3303
Zero-point energy: 181.5 kcal/mol
Entropy at 298.15 K (vibrations below 60 cm^-1 counted as 60): 571.3 J/(mol K)
Rotational constants (GHz): 0.590, 0.121, 0.113